Calculated positions (Å) and forces (eV/Å, ±0.009), distorted molecules. Atoms in the order of the SMILES, hydrogens last

COC(=O)CC(=O)/C=C/O:

Energy above the relaxed shape: 0.159 eV

Positions:
C1 -0.078 0.621 -3.198
O2 -0.722 -0.126 -2.145
C3 -0.764 0.506 -0.960
O4 -0.308 1.601 -0.752
C5 -1.472 -0.346 0.080
C6 -0.456 -0.989 0.995
O7 -0.529 -2.197 1.220
C8 0.490 -0.139 1.688
C9 1.408 -0.652 2.581
O10 2.317 0.020 3.279
H11 0.963 0.783 -2.880
H12 -0.124 -0.026 -4.060
H13 -0.598 1.556 -3.348
H14 -2.082 -1.123 -0.382
H15 -2.099 0.290 0.653
H16 0.521 0.920 1.463
H17 1.326 -1.718 2.795
H18 2.286 0.938 2.980

Forces:
C1 0.535 -0.415 0.808
O2 -0.075 0.235 0.106
C3 -0.615 -0.333 -0.106
O4 0.133 0.046 -0.108
C5 0.692 -0.348 -1.037
C6 -0.395 -1.526 0.923
O7 0.097 0.639 -0.362
C8 1.872 0.417 1.033
C9 -2.208 -0.479 -1.269
O10 0.104 0.329 -0.183
H11 -0.371 0.187 -0.392
H12 -0.014 0.031 -0.175
H13 0.037 0.181 -0.107
H14 0.259 0.073 0.039
H15 -0.491 0.708 0.592
H16 -0.117 0.032 -0.081
H17 0.433 0.277 0.130
H18 0.124 -0.052 0.189

Bond to hydrogen, length, relaxed length, force on H away from its neighbour:
C1–H11 1.100 1.087 -0.437
C1–H12 1.079 1.084 0.122
C1–H13 1.080 1.086 0.154
C5–H14 1.091 1.084 -0.213
C5–H15 1.061 1.091 1.034
C8–H16 1.083 1.082 0.045
C9–H17 1.090 1.080 -0.278
O10–H18 0.966 0.962 -0.112

COC(=O)[C@@H](C)c1ccccc1:

Energy above the relaxed shape: 10.874 eV

Positions:
C1 -1.142 2.232 2.324
O2 -1.221 0.897 1.933
C3 -1.297 1.167 0.590
O4 -1.328 2.205 -0.299
C5 -1.177 -0.325 -0.021
C6 -1.890 -0.353 -1.407
C7 0.217 -0.480 -0.257
C8 0.634 -1.891 0.439
C9 2.356 -2.352 0.094
C10 2.870 -1.484 -0.812
C11 2.203 -0.308 -1.395
C12 1.063 0.204 -1.072
H13 -0.279 3.046 2.096
H14 -1.042 1.973 3.476
H15 -2.026 2.811 2.126
H16 -1.566 -0.910 0.698
H17 -1.488 0.494 -2.145
H18 -3.165 -0.066 -1.208
H19 -1.913 -1.164 -1.730
H20 0.089 -2.479 1.102
H21 2.513 -3.091 0.498
H22 3.851 -1.619 -1.060
H23 2.887 0.416 -2.082
H24 0.523 1.004 -1.467

Forces:
C1 1.798 3.084 7.179
O2 0.364 3.571 -4.385
C3 -0.203 -1.840 -7.083
O4 0.206 -4.721 6.669
C5 -1.542 6.366 -3.602
C6 -3.263 14.925 5.403
C7 1.856 -8.909 4.933
C8 6.000 4.586 -4.709
C9 -10.346 15.641 -6.499
C10 -2.068 0.976 0.313
C11 7.141 0.132 -1.986
C12 -3.632 0.061 0.973
H13 -1.229 -2.904 -0.272
H14 -0.335 1.789 -1.769
H15 -0.606 -0.250 -0.040
H16 -1.250 -2.345 2.003
H17 -0.873 -2.106 1.765
H18 3.694 -0.643 -0.640
H19 0.056 -12.781 -5.530
H20 -1.188 -0.642 0.923
H21 4.079 -13.382 7.040
H22 2.462 -0.243 -1.027
H23 -1.441 -2.201 1.472
H24 0.317 1.836 -1.128

Bond to hydrogen, length, relaxed length, force on H away from its neighbour:
C1–H13 1.208 1.087 -2.783
C1–H14 1.185 1.084 -2.139
C1–H15 1.075 1.087 0.371
C5–H16 1.005 1.090 3.281
C6–H17 1.193 1.088 -2.881
C6–H18 1.322 1.089 -3.799
C6–H19 0.873 1.088 13.914
C8–H20 1.040 1.083 1.573
C9–H21 0.857 1.082 15.610
C10–H22 1.021 1.082 2.648
C11–H23 1.210 1.081 -2.967
C12–H24 1.043 1.081 1.671

NC(=O)[C@@H](F)Cl:

Energy above the relaxed shape: 0.682 eV

Positions:
N1 0.113 -1.400 -0.275
C2 -0.284 -0.320 0.488
O3 -0.958 -0.528 1.450
C4 0.181 1.119 0.095
F5 1.100 1.028 -0.757
Cl6 -1.218 1.882 -0.774
H7 -0.128 -2.303 -0.067
H8 0.703 -1.136 -1.125
H9 0.421 1.648 1.022

Forces:
N1 2.676 5.304 -3.109
C2 0.125 -1.677 -0.410
O3 -0.952 0.715 1.574
C4 -4.222 -1.476 2.131
F5 4.231 0.212 -2.843
Cl6 0.193 0.044 0.677
H7 -0.732 -2.135 0.644
H8 -1.292 -1.229 1.766
H9 -0.026 0.242 -0.428

Bond to hydrogen, length, relaxed length, force on H away from its neighbour:
N1–H7 0.957 1.003 2.338
N1–H8 1.068 1.001 -2.423
C4–H9 1.094 1.085 -0.251

COC/C=C\[C@@H](O)[SiH3]:

Energy above the relaxed shape: 0.545 eV

Positions:
C1 2.248 -0.204 0.347
O2 1.300 -1.128 -0.152
C3 0.900 -0.829 -1.488
C4 0.053 0.414 -1.605
C5 -1.045 0.708 -0.898
C6 -1.847 -0.068 0.163
O7 -1.370 -1.445 0.282
Si8 -1.471 0.756 1.881
H9 2.468 -0.494 1.370
H10 1.855 0.815 0.336
H11 3.164 -0.242 -0.247
H12 1.793 -0.720 -2.109
H13 0.354 -1.706 -1.826
H14 0.372 1.138 -2.344
H15 -1.521 1.662 -1.104
H16 -2.792 -0.050 -0.020
H17 -0.412 -1.490 0.417
H18 -1.810 2.194 1.830
H19 -2.323 0.085 2.881
H20 -0.051 0.607 2.262

Forces:
C1 -0.012 0.001 -0.003
O2 0.009 0.009 -0.024
C3 0.009 -0.038 0.011
C4 -0.055 -0.176 0.232
C5 -1.360 -0.110 0.344
C6 9.011 -0.244 1.446
O7 -1.284 0.209 -0.077
Si8 -0.535 -0.166 -0.456
H9 0.002 0.002 -0.004
H10 -0.001 -0.013 0.005
H11 0.007 0.002 -0.003
H12 0.005 -0.001 -0.004
H13 -0.009 -0.005 -0.011
H14 0.026 0.065 0.086
H15 0.099 0.121 -0.131
H16 -5.862 -0.203 -1.328
H17 -0.085 0.553 -0.038
H18 0.036 0.033 0.062
H19 0.035 0.033 0.076
H20 -0.036 -0.071 -0.182

Bond to hydrogen, length, relaxed length, force on H away from its neighbour:
C1–H9 1.086 1.086 -0.004
C1–H10 1.092 1.092 -0.012
C1–H11 1.092 1.092 0.007
C3–H12 1.093 1.093 0.006
C3–H13 1.087 1.087 0.012
C4–H14 1.083 1.083 -0.008
C5–H15 1.086 1.086 0.088
C6–H16 0.963 1.094 6.003
O7–H17 0.969 0.969 -0.115
Si8–H18 1.478 1.478 0.022
Si8–H19 1.475 1.475 0.016
Si8–H20 1.478 1.478 -0.074

CC(=O)OCOC(=N)CO:

Energy above the relaxed shape: 0.319 eV

Positions:
C1 1.160 2.990 0.001
C2 1.327 1.539 0.319
O3 1.539 1.078 1.410
O4 1.212 0.849 -0.715
C5 1.310 -0.621 -0.679
O6 0.080 -1.226 -0.951
C7 -0.844 -1.301 0.052
N8 -0.772 -0.910 1.247
C9 -2.092 -1.969 -0.453
O10 -3.052 -2.087 0.559
H11 1.301 3.575 0.901
H12 1.878 3.282 -0.762
H13 0.163 3.154 -0.403
H14 1.977 -0.950 -1.468
H15 1.686 -0.881 0.307
H16 0.091 -0.446 1.515
H17 -1.822 -2.953 -0.845
H18 -2.479 -1.379 -1.287
H19 -2.653 -1.683 1.343

Forces:
C1 -0.007 0.338 0.221
C2 0.350 2.284 3.120
O3 0.166 -0.066 1.186
O4 -0.614 -3.946 -5.122
C5 -0.197 0.489 0.677
O6 0.389 0.470 -0.134
C7 -0.182 -0.014 0.189
N8 0.033 -0.020 -0.078
C9 -0.002 -0.019 0.005
O10 0.043 0.013 -0.012
H11 -0.004 0.059 -0.010
H12 0.003 0.007 0.014
H13 0.023 0.002 0.023
H14 -0.036 0.425 -0.058
H15 0.013 -0.085 -0.037
H16 0.040 0.063 0.033
H17 -0.003 0.006 0.003
H18 -0.001 0.000 -0.009
H19 -0.012 -0.007 -0.008

Bond to hydrogen, length, relaxed length, force on H away from its neighbour:
C1–H11 1.083 1.083 0.023
C1–H12 1.088 1.088 -0.006
C1–H13 1.088 1.088 -0.029
C5–H14 1.084 1.084 -0.109
C5–H15 1.087 1.087 -0.009
N8–H16 1.016 1.016 0.071
C9–H17 1.093 1.093 -0.007
C9–H18 1.092 1.092 0.007
O10–H19 0.968 0.968 -0.014

O=C[C@@H](Br)c1ccccc1:

Energy above the relaxed shape: 4.888 eV

Positions:
O1 0.219 -1.449 -3.335
C2 -0.562 -0.883 -2.305
C3 -0.401 0.474 -1.732
Br4 -1.926 1.464 -2.204
C5 -0.028 0.358 -0.237
C6 1.340 0.553 0.161
C7 1.605 0.348 1.544
C8 0.584 -0.128 2.301
C9 -0.783 -0.338 1.941
C10 -1.009 0.011 0.611
H11 -1.441 -1.546 -2.197
H12 0.439 0.929 -2.320
H13 2.032 1.011 -0.577
H14 2.568 0.555 2.034
H15 0.791 -0.221 3.553
H16 -1.292 -0.629 2.510
H17 -2.055 -0.444 0.155

Forces:
O1 -3.557 3.757 5.919
C2 2.809 -4.519 -6.861
C3 2.921 -0.391 -0.059
Br4 -0.987 0.553 0.039
C5 2.236 1.261 -2.258
C6 -1.335 0.621 0.261
C7 0.813 0.439 -1.816
C8 -1.585 -0.506 5.844
C9 16.212 8.447 -14.937
C10 -4.837 -3.764 0.618
H11 0.268 0.744 0.890
H12 -0.639 -0.333 0.731
H13 -0.330 -0.677 0.780
H14 -0.460 -0.136 -0.606
H15 -0.386 0.020 -3.692
H16 -13.606 -7.427 14.164
H17 2.460 1.909 0.986

Bond to hydrogen, length, relaxed length, force on H away from its neighbour:
C2–H11 1.106 1.103 -0.572
C3–H12 1.122 1.085 -0.997
C6–H13 1.111 1.082 -1.003
C7–H14 1.100 1.081 -0.698
C8–H15 1.272 1.081 -3.697
C9–H16 0.817 1.080 20.986
C10–H17 1.228 1.081 -3.168

C=CCO/C=C/C1CCC1:

Energy above the relaxed shape: 1.881 eV

Positions:
C1 0.041 1.513 4.481
C2 0.090 2.143 3.403
C3 0.085 1.523 2.002
O4 0.055 0.093 2.131
C5 -0.002 -0.642 1.003
C6 -0.026 -0.307 -0.286
C7 -0.125 -1.127 -1.402
C8 0.947 -0.988 -2.542
C9 -0.092 -1.426 -3.531
C10 -1.141 -0.963 -2.530
H11 0.149 2.193 5.360
H12 0.025 0.549 4.558
H13 0.180 3.353 3.240
H14 -0.738 1.832 1.369
H15 0.916 1.792 1.429
H16 -0.095 -1.680 1.229
H17 -0.001 0.844 -0.468
H18 -0.163 -2.187 -1.051
H19 1.852 -1.674 -2.471
H20 1.348 -0.087 -2.642
H21 -0.155 -2.489 -3.659
H22 -0.107 -0.917 -4.547
H23 -1.376 0.148 -2.589
H24 -2.081 -1.418 -2.389

Forces:
C1 0.488 4.583 5.195
C2 0.346 5.077 -7.617
C3 -1.089 -1.118 1.223
O4 0.042 0.562 0.039
C5 -0.295 -0.711 -0.293
C6 -0.065 5.786 2.448
C7 0.894 -3.127 -2.090
C8 0.906 -5.557 1.380
C9 -0.991 1.498 -2.054
C10 -0.514 2.597 0.544
H11 -0.317 -1.231 -0.296
H12 -0.229 -5.456 0.535
H13 -0.264 -3.065 1.026
H14 -0.699 0.209 0.259
H15 1.798 0.531 -0.561
H16 0.101 -0.645 0.449
H17 0.044 -1.931 -0.001
H18 0.189 0.483 -0.418
H19 -1.029 0.623 0.109
H20 1.049 4.196 -0.511
H21 0.221 -0.525 -0.082
H22 0.041 -0.734 1.194
H23 0.445 -1.099 -0.343
H24 -1.069 -0.947 -0.134

Bond to hydrogen, length, relaxed length, force on H away from its neighbour:
C1–H11 1.117 1.080 -1.013
C1–H12 0.967 1.079 5.484
C2–H13 1.224 1.085 -3.185
C3–H14 1.083 1.096 0.439
C3–H15 1.045 1.095 1.875
C5–H16 1.066 1.082 0.714
C6–H17 1.166 1.083 -1.906
C7–H18 1.117 1.092 -0.596
C8–H19 1.138 1.088 -1.187
C8–H20 0.991 1.091 4.290
C9–H21 1.073 1.090 0.517
C9–H22 1.136 1.087 -1.397
C10–H23 1.137 1.091 -1.148
C10–H24 1.054 1.088 1.345

C=Cc1ccc(CC(=O)O)cc1:

Energy above the relaxed shape: 3.291 eV

Positions:
C1 -1.572 -3.557 1.146
C2 -1.793 -2.242 1.408
C3 -0.759 -1.216 0.805
C4 -1.208 0.170 1.259
C5 -0.325 1.205 0.764
C6 0.805 0.914 0.005
C7 1.649 2.033 -0.515
C8 1.048 2.683 -1.747
O9 0.402 3.513 -1.872
O10 1.413 1.873 -2.860
C11 1.050 -0.333 -0.363
C12 0.205 -1.444 0.071
H13 -0.714 -3.945 0.667
H14 -2.349 -4.240 1.551
H15 -2.599 -1.936 1.950
H16 -1.994 0.352 1.870
H17 -0.530 2.161 1.150
H18 2.628 1.646 -0.660
H19 1.688 2.867 0.262
H20 0.865 2.214 -3.498
H21 1.865 -0.558 -0.977
H22 0.486 -2.391 -0.275

Forces:
C1 -2.525 0.942 1.866
C2 5.090 -1.826 -3.593
C3 -11.536 3.011 8.376
C4 6.740 -0.861 -4.753
C5 -2.798 -2.543 2.267
C6 -0.660 2.035 -0.134
C7 -0.410 2.021 1.826
C8 11.127 -15.342 0.910
O9 -10.932 14.473 -1.325
O10 1.770 -0.827 2.958
C11 -1.156 -3.265 0.424
C12 7.629 1.087 -5.243
H13 0.556 -0.251 -0.515
H14 0.889 0.104 -0.471
H15 -1.994 1.044 1.246
H16 -2.230 0.351 1.652
H17 -0.004 1.399 -0.029
H18 0.817 0.042 -0.526
H19 0.093 -1.077 -0.840
H20 -1.837 1.045 -2.907
H21 1.147 -0.274 -0.877
H22 0.224 -1.284 -0.312

Bond to hydrogen, length, relaxed length, force on H away from its neighbour:
C1–H13 1.056 1.081 0.777
C1–H14 1.111 1.080 -0.857
C2–H15 1.018 1.084 2.555
C4–H16 1.012 1.081 2.792
C5–H17 1.051 1.081 1.262
C7–H18 1.063 1.087 0.809
C7–H19 1.141 1.086 -1.357
O10–H20 0.908 0.964 3.546
C11–H21 1.045 1.082 1.469
C12–H22 1.047 1.082 1.325